Calculated conformers (gas phase, atoms numbered as in the SMILES, hydrogens last, ±0.4 kJ/mol)

C=C[C@H]1C[C@H](F)OC1=O

conformer: shape | energy above the lowest (kJ/mol)
1: C1-C2-C3-C4 15° | 0.0
2: C1-C2-C3-C4 119° | 1.6
3: C1-C2-C3-C4 -114° | 5.0
4: C1-C2-C3-C4 1° | 11.9
5: C1-C2-C3-C4 130° | 14.2

C=C[C@H]1C[C@@H](F)OC1=O

1: C1-C2-C3-C4 131° | 0.0
2: C1-C2-C3-C4 -1° | 2.0
3: C1-C2-C3-C4 15° | 5.7
4: C1-C2-C3-C4 121° | 7.1
5: C1-C2-C3-C4 -117° | 11.2

C#CCN[C@H](CC(=O)O)C(=O)O

1: C2-C3-N4-C5 61°; C3-N4-C5-C6 -162°; N4-C5-C6-C7 64°; C5-C6-C7-O8 -30°; C6-C7-O9-H20 177°; hydrogen bond N4-H···O8 2.11 Å; hydrogen bond O12-H···N4 1.94 Å | 0.0
2: C2-C3-N4-C5 -177°; C3-N4-C5-C6 -157°; N4-C5-C6-C7 -64°; C5-C6-C7-O8 -7°; C6-C7-O9-H20 179° | 5.8
3: C2-C3-N4-C5 -66°; C3-N4-C5-C6 -77°; N4-C5-C6-C7 -72°; C5-C6-C7-O8 -159°; C6-C7-O9-H20 -178°; hydrogen bond O12-H···N4 1.95 Å | 7.6
4: C2-C3-N4-C5 -59°; C3-N4-C5-C6 -86°; N4-C5-C6-C7 -64°; C5-C6-C7-O8 -23°; C6-C7-O9-H20 177° | 9.0
5: C2-C3-N4-C5 -80°; C3-N4-C5-C6 48°; N4-C5-C6-C7 164°; C5-C6-C7-O8 -36°; C6-C7-O9-H20 179°; hydrogen bond O12-H···N4 2.00 Å | 10.6

O=C(CCCl)OC(=O)CC(F)F

1: O1-C2-C3-C4 -133°; C2-C3-C4-Cl5 57°; O1-C2-O6-C7 16°; C2-O6-C7-O8 -144°; O6-C7-C9-C10 150° | 0.0
2: O1-C2-C3-C4 -45°; C2-C3-C4-Cl5 -65°; O1-C2-O6-C7 13°; C2-O6-C7-O8 -141°; O6-C7-C9-C10 146° | 1.1
3: O1-C2-C3-C4 -2°; C2-C3-C4-Cl5 180°; O1-C2-O6-C7 -11°; C2-O6-C7-O8 144°; O6-C7-C9-C10 -145° | 2.7
4: O1-C2-C3-C4 -29°; C2-C3-C4-Cl5 -70°; O1-C2-O6-C7 -143°; C2-O6-C7-O8 9°; O6-C7-C9-C10 -160° | 3.4
5: O1-C2-C3-C4 16°; C2-C3-C4-Cl5 -179°; O1-C2-O6-C7 149°; C2-O6-C7-O8 -14°; O6-C7-C9-C10 -46° | 4.4

CC(=O)[C@H]1CO[C@H](C)SC1

1: C1-C2-C4-C5 149°; C2 on C4 equatorial; C8 on C7 equatorial | 0.0
2: C1-C2-C4-C5 91°; C2 on C4 equatorial; C8 on C7 equatorial | 0.1
3: C1-C2-C4-C5 -41°; C2 on C4 equatorial; C8 on C7 equatorial | 7.7
4: C1-C2-C4-C5 -177° | 14.4
5: C1-C2-C4-C5 -158°; C2 on C4 axial; C8 on C7 axial | 17.2

CC(=O)[C@H]1CO[C@@H](C)SC1

1: C1-C2-C4-C5 91°; C2 on C4 equatorial; C8 on C7 axial | 0.0
2: C1-C2-C4-C5 147°; C2 on C4 equatorial; C8 on C7 axial | 0.2
3: C1-C2-C4-C5 175° | 7.7
4: C1-C2-C4-C5 63° | 7.9
5: C1-C2-C4-C5 -42°; C2 on C4 equatorial; C8 on C7 axial | 8.3